Geometry (calculated, gas phase, Å, at the energy minimum):

**CSc1ncc(NC(=O)c2cc(P(C)C)cnn2)o1, C11H13N4O2PS**

Rotational constants (GHz): 1.199, 0.098, 0.091

32
C11H13N4O2PS
C 1.5759 1.0496 0.8904
H -4.7724 -4.9689 -2.9146
N 0.3477 3.1828 -0.3679
S -4.4854 -2.7758 -3.8491
C -3.1390 -2.6625 -2.7618
C 3.6013 1.1780 3.1857
P 3.4454 2.7350 2.2345
H -0.7833 -3.4216 -0.8104
C -0.0143 -0.4463 -0.3213
N -2.4743 -3.5964 -2.1750
C 2.5620 3.7696 3.4725
C 2.0301 2.3271 1.1551
C -4.5847 -4.5718 -3.9069
N -0.0830 1.9448 -0.6026
H 3.2600 4.0241 4.2692
H 1.6652 4.3906 0.5887
C 0.5128 0.9213 -0.0025
H 2.6490 0.8439 3.5985
H -3.6613 -4.9843 -4.3005
H 4.2989 1.3575 4.0030
O -2.7143 -1.3971 -2.4810
H 4.0211 0.3914 2.5606
H -1.3662 0.4571 -1.5342
N -1.0554 -0.4411 -1.1904
H -5.4146 -4.8018 -4.5697
C -1.6693 -1.5955 -1.6239
H 2.2306 4.6983 3.0112
H 1.7024 3.2522 3.8976
H 1.9898 0.1566 1.3356
C -1.5056 -2.9207 -1.4231
C 1.3654 3.3573 0.4666
O 0.4657 -1.4534 0.1657

**C#CCC(=O)/C=C/CSC, C8H10OS**

Rotational constants (GHz): 1.668, 0.650, 0.545

20
C8H10OS
H 0.0014 -2.0924 -2.9235
C 0.2613 -1.3517 -2.1706
C -1.0363 -0.6393 -1.7885
O -2.0927 -1.0116 -2.2553
H -1.2378 0.7871 2.7348
H 1.1105 0.6553 -0.6870
H -1.9529 0.8871 -0.5617
S 0.9313 1.6545 2.1390
C 0.1452 1.0565 -0.4008
C -0.9841 0.5011 -0.8558
C 1.4003 -2.5118 -0.0591
H 0.9498 -0.6341 -2.6212
H 0.7998 2.9941 0.2238
H -0.8306 2.5637 0.7643
C 0.1710 2.1770 0.5774
H 0.0991 0.0010 3.5901
H -0.2460 -0.4432 1.9079
H 1.8491 -2.9758 0.7837
C -0.2369 0.3740 2.6256
C 0.8985 -1.9915 -1.0231

**C#CCC(=O)/C=C\CSC, C8H10OS**

Rotational constants (GHz): 2.032, 0.591, 0.556

20
C8H10OS
H 0.1038 3.5023 0.5808
H -0.9358 0.8863 -2.0929
C 1.8114 -1.6989 2.6077
H -0.8773 -1.5787 0.8203
H -2.7077 0.9547 -1.9438
S -1.7235 2.5921 -0.5869
C -1.7557 -0.0993 -0.3606
C 1.5842 -1.9398 -0.0353
C 1.7198 -1.8262 1.4132
C -0.0458 2.5575 0.0638
H 1.2067 -2.9339 -0.2885
C -0.7294 -0.8870 0.0010
O 0.9722 -0.1930 -1.5276
C 0.6155 -0.9079 -0.6130
H -2.6775 -0.1998 0.2011
H 0.6756 2.4614 -0.7434
C -1.7645 0.9670 -1.3991
H 2.5434 -1.8036 -0.5293
H 0.0814 1.7409 0.7723
H 1.9030 -1.5942 3.6602

**NC(=O)C(=C=O)CBr, C4H4BrNO2**

Rotational constants (GHz): 2.082, 0.846, 0.640

12
C4H4BrNO2
H -1.8964 -0.2209 -0.2118
C -0.2503 0.7813 -0.9133
H 1.0683 -0.8940 1.8903
C 0.6463 0.0642 0.0188
O 0.1825 1.4877 -1.8054
N -1.5838 0.6241 -0.6607
H -2.1872 1.0032 -1.3705
C 1.9318 0.0876 -0.3271
C 0.2293 -0.6329 1.2567
Br -0.6946 -2.3480 0.9104
O 3.0473 0.0996 -0.6061
H -0.4933 -0.0518 1.8188

**COC(=O)CO[SiH2]C1CCC1, C7H14O3Si**

Rotational constants (GHz): 2.020, 0.439, 0.396

25
C7H14O3Si
H 1.0383 -0.7567 2.8195
H 3.3969 -0.3136 2.1355
O -2.8623 2.0682 -1.2218
H 1.2564 0.3631 0.6052
H 2.7445 -2.2115 -0.1724
H 3.3658 -0.5599 -0.3461
C 1.2867 -0.7251 0.5613
C -2.4723 -0.1740 -0.6452
H -1.6135 3.4209 -2.1819
H 1.1121 -2.3477 2.0412
H -2.7379 -0.5239 -1.6483
H -2.0387 3.8373 -0.5130
H 0.0502 -2.8630 -0.4890
C 2.7373 -1.2086 0.2595
H -3.3928 -0.1210 -0.0652
O -0.7745 1.5354 -0.5784
Si -0.0530 -1.3865 -0.5286
C -1.9174 1.2261 -0.7931
H 3.5943 -2.0769 2.1718
H 0.0893 -0.9382 -1.9333
O -1.5821 -1.0342 -0.0096
C 1.4642 -1.3163 1.9902
C -2.4084 3.4105 -1.4411
C 2.9912 -1.2599 1.7803
H -3.2741 3.9557 -1.7973

**NC(N)C(=O)OCc1ccccc1, C9H12N2O2**

Rotational constants (GHz): 1.643, 0.433, 0.422

25
C9H12N2O2
H 1.0032 1.5693 -1.2926
H -0.4105 -0.6181 3.2848
C 0.3598 0.8292 -1.7473
C -1.7179 -0.3859 -1.7637
O 1.0253 1.4777 1.2862
C -0.8911 0.5763 -1.1849
C -0.0508 -0.8369 -3.4405
N 1.3849 0.3143 3.7684
H -0.8707 2.2784 0.1320
H -1.9504 -1.8326 -3.3300
O -1.0199 0.5304 1.2346
H 0.2751 -1.3841 -4.3137
H -2.4186 1.3989 0.0785
H 1.8831 -1.2710 1.6170
H 1.8227 -0.3919 4.3437
C -1.3373 1.3004 0.0497
N 1.1061 -1.5258 2.2163
C 0.5223 -0.3202 2.8099
H 2.1087 0.8303 3.2837
H 1.7484 0.3253 -3.3010
C -1.3015 -1.0907 -2.8866
H 0.4246 -2.0072 1.6417
H -2.6913 -0.5813 -1.3323
C 0.2184 0.6911 1.7168
C 0.7775 0.1242 -2.8708